Isomers of C9H12N2, calculated (isolated molecules, 298.15 K, ±0.02 eV)

| isomer | ΔH relative to the lowest isomer listed (eV) |
| --- | --- |
| CC#Cc1ccc(N(C)C)[nH]1 | 1.891 |
| C=C(C)c1ccnc(CC)n1 | 0.073 |
| C=CCc1nccc(CC)n1 | 0.269 |
| C=Cc1ccnc(C(C)C)n1 | 0.120 |
| CC(C)c1ccc(CC#N)[nH]1 | 0.000 |